# Enthalpies of homolysis, calculated (gas phase, 298.15 K, ±0.7 kcal/mol)

## COC(=O)c1ccc2ccc(NC(C)=O)cc2n1

bond	radicals formed	enthalpy of homolysis (kcal/mol)
C-H	COC(=O)c1ccc2ccc(NC(C)=O)[c]c2n1 + [H]	115.7
C-H	COC(=O)c1[c]cc2ccc(NC(C)=O)cc2n1 + [H]	115.1
C-H	COC(=O)c1ccc2c[c]c(NC(C)=O)cc2n1 + [H]	113.3
C-H	COC(=O)c1ccc2[c]cc(NC(C)=O)cc2n1 + [H]	113.0
C-H	COC(=O)c1c[c]c2ccc(NC(C)=O)cc2n1 + [H]	112.7
C-N	COC(=O)c1ccc2cc[c]cc2n1 + CC([NH])=O	110.2
C-O	C[O] + CC(=O)Nc1ccc2ccc([C]=O)nc2c1	100.2
C-C	CO[C]=O + CC(=O)Nc1ccc2cc[c]nc2c1	99.1
C-H	[CH2]OC(=O)c1ccc2ccc(NC(C)=O)cc2n1 + [H]	99.0
C-H	[CH2]C(=O)Nc1ccc2ccc(C(=O)OC)nc2c1 + [H]	97.9
N-H	COC(=O)c1ccc2ccc([N]C(C)=O)cc2n1 + [H]	96.6
C-C	COC(=O)c1ccc2ccc(N[C]=O)cc2n1 + [CH3]	88.2
C-O	[CH3] + CC(=O)Nc1ccc2ccc(C([O])=O)nc2c1	87.3
C-N	COC(=O)c1ccc2ccc([NH])cc2n1 + C[C]=O	82.7

## COC(=O)c1ccc2ccc(NC(C)=O)nc2c1

bond	radicals formed	enthalpy of homolysis (kcal/mol)
C-H	COC(=O)c1[c]c2nc(NC(C)=O)ccc2cc1 + [H]	115.7
C-H	COC(=O)c1[c]cc2ccc(NC(C)=O)nc2c1 + [H]	114.4
C-H	COC(=O)c1ccc2c[c]c(NC(C)=O)nc2c1 + [H]	113.9
C-H	COC(=O)c1c[c]c2ccc(NC(C)=O)nc2c1 + [H]	113.2
C-H	COC(=O)c1ccc2[c]cc(NC(C)=O)nc2c1 + [H]	112.9
C-N	COC(=O)c1ccc2cc[c]nc2c1 + CC([NH])=O	110.3
C-C	CO[C]=O + CC(=O)Nc1ccc2cc[c]cc2n1	107.6
N-H	COC(=O)c1ccc2ccc([N]C(C)=O)nc2c1 + [H]	104.8
C-O	C[O] + CC(=O)Nc1ccc2ccc([C]=O)cc2n1	100.5
C-H	[CH2]OC(=O)c1ccc2ccc(NC(C)=O)nc2c1 + [H]	99.1
C-H	[CH2]C(=O)Nc1ccc2ccc(C(=O)OC)cc2n1 + [H]	98.2
C-C	COC(=O)c1ccc2ccc(N[C]=O)nc2c1 + [CH3]	88.7
C-O	[CH3] + CC(=O)Nc1ccc2ccc(C([O])=O)cc2n1	87.7
C-N	COC(=O)c1ccc2ccc([NH])nc2c1 + C[C]=O	87.5

## COC(=O)c1ccc2ccc(OC(C)=O)nc2c1

bond	radicals formed	enthalpy of homolysis (kcal/mol)
C-H	COC(=O)c1[c]c2nc(OC(C)=O)ccc2cc1 + [H]	116.0
C-H	COC(=O)c1[c]cc2ccc(OC(C)=O)nc2c1 + [H]	114.6
C-H	COC(=O)c1ccc2c[c]c(OC(C)=O)nc2c1 + [H]	114.2
C-H	COC(=O)c1ccc2[c]cc(OC(C)=O)nc2c1 + [H]	113.3
C-H	COC(=O)c1c[c]c2ccc(OC(C)=O)nc2c1 + [H]	113.3
C-C	CO[C]=O + CC(=O)Oc1ccc2cc[c]cc2n1	107.6
C-O	C[O] + CC(=O)Oc1ccc2ccc([C]=O)cc2n1	100.7
C-H	[CH2]OC(=O)c1ccc2ccc(OC(C)=O)nc2c1 + [H]	99.2
C-H	[CH2]C(=O)Oc1ccc2ccc(C(=O)OC)cc2n1 + [H]	98.5
C-O	COC(=O)c1ccc2cc[c]nc2c1 + CC([O])=O	97.9
C-C	COC(=O)c1ccc2ccc(O[C]=O)nc2c1 + [CH3]	92.2
C-O	[CH3] + CC(=O)Oc1ccc2ccc(C([O])=O)cc2n1	88.1
C-O	COC(=O)c1ccc2ccc([O])nc2c1 + C[C]=O	80.6

## COC(=O)c1ccc2ccc(S(C)(=O)=O)cc2n1

bond	radicals formed	enthalpy of homolysis (kcal/mol)
C-H	COC(=O)c1ccc2ccc(S(C)(=O)=O)[c]c2n1 + [H]	116.7
C-H	COC(=O)c1[c]cc2ccc(S(C)(=O)=O)cc2n1 + [H]	115.2
C-H	COC(=O)c1ccc2c[c]c(S(C)(=O)=O)cc2n1 + [H]	114.7
C-H	COC(=O)c1ccc2[c]cc(S(C)(=O)=O)cc2n1 + [H]	113.3
C-H	COC(=O)c1c[c]c2ccc(S(C)(=O)=O)cc2n1 + [H]	113.0
C-H	[CH2]S(=O)(=O)c1ccc2ccc(C(=O)OC)nc2c1 + [H]	104.3
C-O	C[O] + CS(=O)(=O)c1ccc2ccc([C]=O)nc2c1	101.0
C-C	CO[C]=O + CS(=O)(=O)c1ccc2cc[c]nc2c1	99.3
C-H	[CH2]OC(=O)c1ccc2ccc(S(C)(=O)=O)cc2n1 + [H]	99.2
C-O	[CH3] + CS(=O)(=O)c1ccc2ccc(C([O])=O)nc2c1	88.4
C-S	COC(=O)c1ccc2cc[c]cc2n1 + C[S](=O)=O	82.1
C-S	COC(=O)c1ccc2ccc([S](=O)=O)cc2n1 + [CH3]	72.0

## COC(=O)c1ccc2ccc(S(C)(=O)=O)nc2c1

bond	radicals formed	enthalpy of homolysis (kcal/mol)
C-H	COC(=O)c1[c]c2nc(S(C)(=O)=O)ccc2cc1 + [H]	116.1
C-H	COC(=O)c1ccc2c[c]c(S(C)(=O)=O)nc2c1 + [H]	115.8
C-H	COC(=O)c1[c]cc2ccc(S(C)(=O)=O)nc2c1 + [H]	114.7
C-H	COC(=O)c1c[c]c2ccc(S(C)(=O)=O)nc2c1 + [H]	113.5
C-H	COC(=O)c1ccc2[c]cc(S(C)(=O)=O)nc2c1 + [H]	113.0
C-C	CO[C]=O + CS(=O)(=O)c1ccc2cc[c]cc2n1	107.5
C-H	[CH2]S(=O)(=O)c1ccc2ccc(C(=O)OC)cc2n1 + [H]	104.8
C-O	C[O] + CS(=O)(=O)c1ccc2ccc([C]=O)cc2n1	101.2
C-H	[CH2]OC(=O)c1ccc2ccc(S(C)(=O)=O)nc2c1 + [H]	99.4
C-O	[CH3] + CS(=O)(=O)c1ccc2ccc(C([O])=O)cc2n1	88.8
C-S	COC(=O)c1ccc2cc[c]nc2c1 + C[S](=O)=O	75.3
C-S	COC(=O)c1ccc2ccc([S](=O)=O)nc2c1 + [CH3]	73.0

## COC(=O)c1ccc2ccc(S)cc2n1

bond	radicals formed	enthalpy of homolysis (kcal/mol)
C-H	COC(=O)c1ccc2ccc(S)[c]c2n1 + [H]	115.3
C-H	COC(=O)c1[c]cc2ccc(S)cc2n1 + [H]	115.2
C-H	COC(=O)c1ccc2c[c]c(S)cc2n1 + [H]	113.4
C-H	COC(=O)c1ccc2[c]cc(S)cc2n1 + [H]	113.1
C-H	COC(=O)c1c[c]c2ccc(S)cc2n1 + [H]	112.7
C-O	C[O] + O=[C]c1ccc2ccc(S)cc2n1	100.4
C-C	CO[C]=O + Sc1ccc2cc[c]nc2c1	99.1
C-H	[CH2]OC(=O)c1ccc2ccc(S)cc2n1 + [H]	99.1
C-S	COC(=O)c1ccc2cc[c]cc2n1 + [SH]	88.2
C-O	[CH3] + [O]C(=O)c1ccc2ccc(S)cc2n1	87.6
S-H	COC(=O)c1ccc2ccc([S])cc2n1 + [H]	81.2

## COC(=O)c1ccc2ccc(S)nc2c1

bond	radicals formed	enthalpy of homolysis (kcal/mol)
C-H	COC(=O)c1[c]c2nc(S)ccc2cc1 + [H]	115.9
C-H	COC(=O)c1[c]cc2ccc(S)nc2c1 + [H]	114.6
C-H	COC(=O)c1ccc2c[c]c(S)nc2c1 + [H]	113.6
C-H	COC(=O)c1c[c]c2ccc(S)nc2c1 + [H]	113.2
C-H	COC(=O)c1ccc2[c]cc(S)nc2c1 + [H]	112.8
C-C	CO[C]=O + Sc1ccc2cc[c]cc2n1	107.6
C-O	C[O] + O=[C]c1ccc2ccc(S)nc2c1	100.7
C-H	[CH2]OC(=O)c1ccc2ccc(S)nc2c1 + [H]	99.2
C-O	[CH3] + [O]C(=O)c1ccc2ccc(S)nc2c1	88.0
S-H	COC(=O)c1ccc2ccc([S])nc2c1 + [H]	87.1
C-S	COC(=O)c1ccc2cc[c]nc2c1 + [SH]	84.8

## COC(=O)c1ccc2ccc(SC)nc2c1

bond	radicals formed	enthalpy of homolysis (kcal/mol)
C-H	COC(=O)c1[c]c2nc(SC)ccc2cc1 + [H]	115.7
C-H	COC(=O)c1[c]cc2ccc(SC)nc2c1 + [H]	114.5
C-H	COC(=O)c1ccc2c[c]c(SC)nc2c1 + [H]	113.6
C-H	COC(=O)c1c[c]c2ccc(SC)nc2c1 + [H]	113.1
C-H	COC(=O)c1ccc2[c]cc(SC)nc2c1 + [H]	112.7
C-C	CO[C]=O + CSc1ccc2cc[c]cc2n1	107.6
C-O	C[O] + CSc1ccc2ccc([C]=O)cc2n1	100.5
C-H	[CH2]OC(=O)c1ccc2ccc(SC)nc2c1 + [H]	99.1
C-H	[CH2]Sc1ccc2ccc(C(=O)OC)cc2n1 + [H]	94.8
C-O	[CH3] + CSc1ccc2ccc(C([O])=O)cc2n1	87.8
C-S	COC(=O)c1ccc2cc[c]nc2c1 + C[S]	84.9
C-S	COC(=O)c1ccc2ccc([S])nc2c1 + [CH3]	75.6